**Enthalpies of homolysis, calculated (isolated molecules, 298.15 K, ±0.03 eV)**

N#Cc1ncc(NC(=O)C23CCCCC2NCCC3)[nH]1

bond: radicals formed | enthalpy of homolysis (eV)
C-N: N#Cc1ncc([NH])[nH]1 + O=[C]C12CCCCC1NCCC2 | 3.505
N-H: N#CC1=NC=C(NC(=O)C23CCCCC2NCCC3)[N]1 + hydrogen atom ([H]) | 3.908
C-C: N#Cc1ncc(N[C]=O)[nH]1 + C1CCC2NCCC[C]2C1 | 4.025
C-H: N#Cc1ncc(NC(=O)C23CC[CH]NC2CCCC3)[nH]1 + hydrogen atom ([H]) | 4.026
C-H: N#Cc1ncc(NC(=O)C23CCCC[C]2NCCC3)[nH]1 + hydrogen atom ([H]) | 4.027
N-H: N#Cc1ncc([N]C(=O)C23CCCCC2NCCC3)[nH]1 + hydrogen atom ([H]) | 4.043
C-H: N#Cc1ncc(NC(=O)C23[CH]CCNC2CCCC3)[nH]1 + hydrogen atom ([H]) | 4.156
C-H: N#Cc1ncc(NC(=O)C23CC[CH]CC2NCCC3)[nH]1 + hydrogen atom ([H]) | 4.157
C-H: N#Cc1ncc(NC(=O)C23CCC[CH]C2NCCC3)[nH]1 + hydrogen atom ([H]) | 4.169
N-H: N#Cc1ncc(NC(=O)C23CCCCC2[N]CCC3)[nH]1 + hydrogen atom ([H]) | 4.218
C-H: N#Cc1ncc(NC(=O)C23[CH]CCCC2NCCC3)[nH]1 + hydrogen atom ([H]) | 4.231
C-H: N#Cc1ncc(NC(=O)C23C[CH]CCC2NCCC3)[nH]1 + hydrogen atom ([H]) | 4.286
C-H: N#Cc1ncc(NC(=O)C23C[CH]CNC2CCCC3)[nH]1 + hydrogen atom ([H]) | 4.319
C-H: N#Cc1n[c]c(NC(=O)C23CCCCC2NCCC3)[nH]1 + hydrogen atom ([H]) | 4.985
C-N: N#Cc1nc[c][nH]1 + [NH]C(=O)C12CCCCC1NCCC2 | 5.306
C-C: [C]#N + O=C(Nc1cn[c][nH]1)C12CCCCC1NCCC2 | 5.771

CC(=O)ON1CCOC(C(F)(F)F)C1

N-O: CC([O])=O + FC(F)(F)C1C[N]CCO1 | 2.322
C-O: acetyl radical (C[C]=O) + [O]N1CCOC(C(F)(F)F)C1 | 2.890
C-C: methyl radical ([CH3]) + O=[C]ON1CCOC(C(F)(F)F)C1 | 4.003
C-C: CC(=O)ON1C[CH]OCC1 + F[C](F)F | 4.104
C-H: CC(=O)ON1[CH]C(C(F)(F)F)OCC1 + hydrogen atom ([H]) | 4.160
C-H: CC(=O)ON1[CH]COC(C(F)(F)F)C1 + hydrogen atom ([H]) | 4.166
C-H: CC(=O)ON1CCO[C](C(F)(F)F)C1 + hydrogen atom ([H]) | 4.197
C-H: CC(=O)ON1C[CH]OC(C(F)(F)F)C1 + hydrogen atom ([H]) | 4.224
C-H: [CH2]C(=O)ON1CCOC(C(F)(F)F)C1 + hydrogen atom ([H]) | 4.237
C-F: CC(=O)ON1CCOC([C](F)F)C1 + fluorine atom ([F]) | 5.482

N#CCC(=O)NCN

C-C: [CH2]C#N + NCN[C]=O | 3.487
C-N: [CH2]NC(=O)CC#N + amino radical ([NH2]) | 3.611
C-H: N#C[CH]C(=O)NCN + hydrogen atom ([H]) | 3.972
C-H: N#CCC(=O)N[CH]N + hydrogen atom ([H]) | 4.048
C-N: N#CCC([NH])=O + [CH2]N | 4.161
C-N: N#CC[C]=O + [NH]CN | 4.388
N-H: N#CCC(=O)NC[NH] + hydrogen atom ([H]) | 4.451
N-H: N#CCC(=O)[N]CN + hydrogen atom ([H]) | 4.801
C-C: [C]#N + [CH2]C(=O)NCN | 5.051